## Enthalpies of isomers (calculated, gas phase, 298.15 K)

### C9H12O3 (±0.9 kJ/mol)

isomer,ΔH relative to the lowest isomer listed (kJ/mol)
CC#CCC(=O)C[C@@H](O)[C@@H]1CO1,0.0
CC#CCC(=O)C[C@@H](O)[C@H]1CO1,3.0

### C8H12N2O (±2 kJ/mol)

isomer,ΔH relative to the lowest isomer listed (kJ/mol)
CC(C)c1ncc(CO)cn1,60.9
C#CC[C@@](N)(C#N)CCCO,253.8
CC(C)(C)/C=N/C(=O)CC#N,84.6
CC#C[C@@H]1C(=O)N[C@H]1N(C)C,264.3
CC(=O)c1c[nH]c(C(C)C)n1,4.9
CC(=O)c1nc(C(C)C)c[nH]1,0.0

### C11H17N3O4S (±1.2 kJ/mol)

isomer,ΔH relative to the lowest isomer listed (kJ/mol)
CCO[C@@H](CO)N(C)c1scc(C(N)=O)c1/C=N/O,0.0
CCO[C@@H](CO)N(C)c1scc(C(N)=O)c1/C=N\O,12.4

### C11H12N6O3S2 (±4 kJ/mol)

isomer,ΔH relative to the lowest isomer listed (kJ/mol)
NS(=O)(=O)[C@@]12CC[C@@H]1Sc1nnc([C@@H](O)c3cc[nH]n3)nc12,0.0
C#Cc1cc(S(N)(=O)=O)nc([C@@](O)(NC)c2csc(N)n2)n1,4.0

### C8H10O3 (±0.9 kJ/mol)

isomer,ΔH relative to the lowest isomer listed (kJ/mol)
C=C/C=C/C(=O)COC(C)=O,0.0
C=C/C=C\C(=O)COC(C)=O,6.8

### C10H22N2 (±0.9 kJ/mol)

isomer,ΔH relative to the lowest isomer listed (kJ/mol)
CN(C)[C@@H]1CCC[C@H](N(C)C)C1,0.0
CN(C)[C@@H]1CCC[C@@H](N(C)C)C1,0.2

### C17H15NO5S (±1.4 kJ/mol)

isomer,ΔH relative to the lowest isomer listed (kJ/mol)
Cc1cccc(C#Cc2cc(S(=O)(=O)[C@@H]3C[C@@H]3C(=O)O)no2)c1C,21.4
Cc1cccc(C#Cc2cc(S(=O)(=O)[C@@H]3C[C@H]3C(=O)O)no2)c1C,0.0

### C6H6F2O (±1.7 kJ/mol)

isomer,ΔH relative to the lowest isomer listed (kJ/mol)
FC(F)C#CC[C@@H]1CO1,198.1
FC(F)CC#C[C@@H]1CO1,180.6
FC(F)C1C=COC=C1,0.0
FC(F)[C@@H]1C=C1[C@@H]1CO1,246.4
CC#C[C@@H]1O[C@@H]1C(F)F,169.0
CC(=O)C1=C[C@@H]1C(F)F,130.4
C=C(/C=C/C=O)C(F)F,15.9
C#CC[C@@H]1O[C@H]1C(F)F,177.6